Calculated effects of one substituent (isolated molecules, 298.15 K, ±2 kJ/mol)

Bond dissociation enthalpy

| substituent | molecule | product | bond dissociation enthalpy (kJ/mol) |
| --- | --- | --- | --- |
| carbamoyl | NC(=O)c1cccc(NC(=O)CC=O)c1 | NC(=O)c1[c]c(NC(=O)CC=O)ccc1 + [H] | 461.3 |
| dimethylamino | CN(C)c1cccc(NC(=O)CC=O)c1 | CN(C)c1[c]c(NC(=O)CC=O)ccc1 + [H] | 465.4 |
| tert-butyl | CC(C)(C)c1cccc(NC(=O)CC=O)c1 | CC(C)(C)c1[c]c(NC(=O)CC=O)ccc1 + [H] | 467.1 |
| methylthio | CSc1cccc(NC(=O)CC=O)c1 | CSc1[c]c(NC(=O)CC=O)ccc1 + [H] | 468.7 |
| acetyl | CC(=O)c1cccc(NC(=O)CC=O)c1 | CC(=O)c1[c]c(NC(=O)CC=O)ccc1 + [H] | 468.8 |
| isopropyl | CC(C)c1cccc(NC(=O)CC=O)c1 | CC(C)c1[c]c(NC(=O)CC=O)ccc1 + [H] | 470.1 |
| vinyl | C=Cc1cccc(NC(=O)CC=O)c1 | C=Cc1[c]c(NC(=O)CC=O)ccc1 + [H] | 470.7 |
| aminomethyl | NCc1cccc(NC(=O)CC=O)c1 | NCc1[c]c(NC(=O)CC=O)ccc1 + [H] | 470.9 |
| methoxy | COc1cccc(NC(=O)CC=O)c1 | COc1[c]c(NC(=O)CC=O)ccc1 + [H] | 471.3 |
| phenyl | O=CCC(=O)Nc1cccc(-c2ccccc2)c1 | O=CCC(=O)Nc1[c]c(-c2ccccc2)ccc1 + [H] | 471.3 |
| cyclopropyl | O=CCC(=O)Nc1cccc(C2CC2)c1 | O=CCC(=O)Nc1[c]c(C2CC2)ccc1 + [H] | 472.8 |
| mercapto | O=CCC(=O)Nc1cccc(S)c1 | O=CCC(=O)Nc1[c]c(S)ccc1 + [H] | 472.9 |
| ethyl | CCc1cccc(NC(=O)CC=O)c1 | CCc1[c]c(NC(=O)CC=O)ccc1 + [H] | 473.0 |
| methyl | Cc1cccc(NC(=O)CC=O)c1 | Cc1[c]c(NC(=O)CC=O)ccc1 + [H] | 473.4 |
| hydroxymethyl | O=CCC(=O)Nc1cccc(CO)c1 | O=CCC(=O)Nc1[c]c(CO)ccc1 + [H] | 473.5 |
| acetamido | CC(=O)Nc1cccc(NC(=O)CC=O)c1 | CC(=O)Nc1[c]c(NC(=O)CC=O)ccc1 + [H] | 473.9 |
| H | O=CCC(=O)Nc1ccccc1 | O=CCC(=O)Nc1[c]cccc1 + [H] | 474.4 |
| hydroxy | O=CCC(=O)Nc1cccc(O)c1 | O=CCC(=O)Nc1[c]c(O)ccc1 + [H] | 475.2 |
| amino | Nc1cccc(NC(=O)CC=O)c1 | Nc1[c]c(NC(=O)CC=O)ccc1 + [H] | 475.8 |
| formyl | O=CCC(=O)Nc1cccc(C=O)c1 | O=CCC(=O)Nc1[c]c(C=O)ccc1 + [H] | 476.1 |
| methylsulfonyl | CS(=O)(=O)c1cccc(NC(=O)CC=O)c1 | CS(=O)(=O)c1[c]c(NC(=O)CC=O)ccc1 + [H] | 476.6 |
| bromo | O=CCC(=O)Nc1cccc(Br)c1 | O=CCC(=O)Nc1[c]c(Br)ccc1 + [H] | 478.1 |
| acetoxy | CC(=O)Oc1cccc(NC(=O)CC=O)c1 | CC(=O)Oc1[c]c(NC(=O)CC=O)ccc1 + [H] | 478.2 |
| trifluoromethyl | O=CCC(=O)Nc1cccc(C(F)(F)F)c1 | O=CCC(=O)Nc1[c]c(C(F)(F)F)ccc1 + [H] | 479.2 |
| methoxycarbonyl | COC(=O)c1cccc(NC(=O)CC=O)c1 | COC(=O)c1[c]c(NC(=O)CC=O)ccc1 + [H] | 479.4 |
| carboxy | O=CCC(=O)Nc1cccc(C(=O)O)c1 | O=CCC(=O)Nc1[c]c(C(=O)O)ccc1 + [H] | 479.9 |
| chloro | O=CCC(=O)Nc1cccc(Cl)c1 | O=CCC(=O)Nc1[c]c(Cl)ccc1 + [H] | 480.2 |
| ethynyl | C#Cc1cccc(NC(=O)CC=O)c1 | C#Cc1[c]c(NC(=O)CC=O)ccc1 + [H] | 480.2 |
| cyano | N#Cc1cccc(NC(=O)CC=O)c1 | N#Cc1[c]c(NC(=O)CC=O)ccc1 + [H] | 480.6 |
| fluoro | O=CCC(=O)Nc1cccc(F)c1 | O=CCC(=O)Nc1[c]c(F)ccc1 + [H] | 483.6 |
| nitro | O=CCC(=O)Nc1cccc([N+](=O)[O-])c1 | O=CCC(=O)Nc1[c]c([N+](=O)[O-])ccc1 + [H] | 487.0 |

| substituent | molecule | product | bond dissociation enthalpy (kJ/mol) |
| --- | --- | --- | --- |
| nitro | N#CCNS(=O)(=O)c1cccc([N+](=O)[O-])c1 | N#CCN[S](=O)=O + O=[N+]([O-])c1c[c]ccc1 | 356.2 |
| cyano | N#CCNS(=O)(=O)c1cccc(C#N)c1 | N#CCN[S](=O)=O + N#Cc1c[c]ccc1 | 356.3 |
| bromo | N#CCNS(=O)(=O)c1cccc(Br)c1 | N#CCN[S](=O)=O + Brc1c[c]ccc1 | 358.5 |
| formyl | N#CCNS(=O)(=O)c1cccc(C=O)c1 | N#CCN[S](=O)=O + O=Cc1c[c]ccc1 | 358.6 |
| chloro | N#CCNS(=O)(=O)c1cccc(Cl)c1 | N#CCN[S](=O)=O + Clc1c[c]ccc1 | 358.6 |
| trifluoromethyl | N#CCNS(=O)(=O)c1cccc(C(F)(F)F)c1 | N#CCN[S](=O)=O + FC(F)(F)c1c[c]ccc1 | 358.7 |
| fluoro | N#CCNS(=O)(=O)c1cccc(F)c1 | N#CCN[S](=O)=O + Fc1c[c]ccc1 | 358.9 |
| carboxy | N#CCNS(=O)(=O)c1cccc(C(=O)O)c1 | N#CCN[S](=O)=O + O=C(O)c1c[c]ccc1 | 359.8 |
| ethynyl | C#Cc1cccc(S(=O)(=O)NCC#N)c1 | C#Cc1c[c]ccc1 + N#CCN[S](=O)=O | 360.4 |
| mercapto | N#CCNS(=O)(=O)c1cccc(S)c1 | N#CCN[S](=O)=O + Sc1c[c]ccc1 | 360.7 |
| methoxycarbonyl | COC(=O)c1cccc(S(=O)(=O)NCC#N)c1 | COC(=O)c1c[c]ccc1 + N#CCN[S](=O)=O | 361.3 |
| hydroxy | N#CCNS(=O)(=O)c1cccc(O)c1 | N#CCN[S](=O)=O + Oc1c[c]ccc1 | 362.6 |
| H | N#CCNS(=O)(=O)c1ccccc1 | N#CCN[S](=O)=O + [c]1ccccc1 | 362.6 |
| acetyl | CC(=O)c1cccc(S(=O)(=O)NCC#N)c1 | CC(=O)c1c[c]ccc1 + N#CCN[S](=O)=O | 362.7 |
| vinyl | C=Cc1cccc(S(=O)(=O)NCC#N)c1 | C=Cc1c[c]ccc1 + N#CCN[S](=O)=O | 363.1 |
| methylthio | CSc1cccc(S(=O)(=O)NCC#N)c1 | CSc1c[c]ccc1 + N#CCN[S](=O)=O | 363.8 |
| methylsulfonyl | CS(=O)(=O)c1cccc(S(=O)(=O)NCC#N)c1 | CS(=O)(=O)c1c[c]ccc1 + N#CCN[S](=O)=O | 364.0 |
| cyclopropyl | N#CCNS(=O)(=O)c1cccc(C2CC2)c1 | N#CCN[S](=O)=O + [c]1cccc(C2CC2)c1 | 364.0 |
| methoxy | COc1cccc(S(=O)(=O)NCC#N)c1 | COc1c[c]ccc1 + N#CCN[S](=O)=O | 364.2 |
| acetoxy | CC(=O)Oc1cccc(S(=O)(=O)NCC#N)c1 | CC(=O)Oc1c[c]ccc1 + N#CCN[S](=O)=O | 364.8 |
| acetamido | CC(=O)Nc1cccc(S(=O)(=O)NCC#N)c1 | CC(=O)Nc1c[c]ccc1 + N#CCN[S](=O)=O | 365.0 |
| methyl | Cc1cccc(S(=O)(=O)NCC#N)c1 | Cc1c[c]ccc1 + N#CCN[S](=O)=O | 365.2 |
| amino | N#CCNS(=O)(=O)c1cccc(N)c1 | N#CCN[S](=O)=O + Nc1c[c]ccc1 | 365.4 |
| ethyl | CCc1cccc(S(=O)(=O)NCC#N)c1 | CCc1c[c]ccc1 + N#CCN[S](=O)=O | 366.4 |
| isopropyl | CC(C)c1cccc(S(=O)(=O)NCC#N)c1 | CC(C)c1c[c]ccc1 + N#CCN[S](=O)=O | 366.9 |
| dimethylamino | CN(C)c1cccc(S(=O)(=O)NCC#N)c1 | CN(C)c1c[c]ccc1 + N#CCN[S](=O)=O | 366.9 |
| tert-butyl | CC(C)(C)c1cccc(S(=O)(=O)NCC#N)c1 | CC(C)(C)c1c[c]ccc1 + N#CCN[S](=O)=O | 368.2 |
| carbamoyl | N#CCNS(=O)(=O)c1cccc(C(N)=O)c1 | N#CCN[S](=O)=O + NC(=O)c1c[c]ccc1 | 369.2 |
| aminomethyl | N#CCNS(=O)(=O)c1cccc(CN)c1 | N#CCN[S](=O)=O + NCc1c[c]ccc1 | 369.2 |
| hydroxymethyl | N#CCNS(=O)(=O)c1cccc(CO)c1 | N#CCN[S](=O)=O + OCc1c[c]ccc1 | 369.7 |

Deprotonation enthalpy

| substituent | molecule | product | deprotonation enthalpy (kJ/mol) |
| --- | --- | --- | --- |
| nitro | O=[N+]([O-])CC#CCS | O=[N+]([O-])[CH-]C#CCS | 1409.6 |
| formyl | O=CCC#CCS | O=C[CH-]C#CCS | 1435.5 |
| carboxy | O=C(O)CC#CCS | O=C(O)[CH-]C#CCS | 1445.6 |
| cyano | N#CCC#CCS | N#C[CH-]C#CCS | 1446.9 |
| acetyl | CC(=O)CC#CCS | CC(=O)[CH-]C#CCS | 1456.9 |
| methylsulfonyl | CS(=O)(=O)CC#CCS | CS(=O)(=O)[CH-]C#CCS | 1458.5 |
| methoxycarbonyl | COC(=O)CC#CCS | COC(=O)[CH-]C#CCS | 1462.6 |
| carbamoyl | NC(=O)CC#CCS | NC(=O)[CH-]C#CCS | 1473.2 |